# Proton affinities of CCC(C)CC(=O)O (calculated, isolated molecules, 298.15 K, machine-learned potential, ±0.5 kcal/mol)

ion formed	atom	proton affinity (kcal/mol)
CCC(C)CC(O)=[OH+]	O	194.4